Car of single atoms of O and P, P12O13, calculated

Start (Å):
O (-6.17, -0.07, 0.08); O (-2.50, -0.00, 0.11); P (-0.76, -0.07, 0.04); O (1.14, -0.12, -0.03); P (2.91, -0.01, 0.04); O (4.65, -0.05, -0.03); P (6.13, 0.26, 0.11); O (6.18, 2.15, 0.03); P (4.62, 2.50, -0.08); O (3.03, 2.58, 0.10); P (2.12, 4.33, 0.02); O (0.81, 4.89, 0.06); P (-1.04, 4.87, 0.01); O (-2.71, 4.52, -0.04); P (-3.64, 2.97, 0.00); O (-4.98, 2.59, -0.13); P (-6.24, 1.85, -0.12); O (-2.01, -1.84, 0.09); P (-5.42, -1.94, -0.08); O (-4.61, -3.33, -0.05); P (-2.92, -3.35, 0.02); O (5.45, -1.80, 0.04); P (1.94, -1.87, -0.01); O (2.85, -3.28, 0.02); P (4.55, -3.34, -0.15)

Relaxed: P12O13
Energy released: 3182 kJ/mol, ±2%

Relaxed positions (Å):
O (-2.83, 3.66, 2.15); O (-2.69, 0.66, -1.29); P (-2.32, -0.87, -1.79); O (-1.12, -0.48, -2.81); P (0.43, -0.92, -3.21); O (3.19, -0.88, -0.24); P (2.55, -0.75, 1.07); O (2.12, 0.80, 1.34); P (1.75, 1.93, 0.18); O (2.85, 3.08, 0.69); P (2.93, 3.78, 2.14); O (1.79, 3.32, 2.96); P (-0.12, 2.92, 0.97); O (-1.06, 2.63, -0.48); P (-2.00, 1.43, -0.03); O (-3.47, 2.25, 0.16); P (-3.90, 3.39, 1.18); O (-1.49, -1.39, -0.46); P (-1.30, 1.35, 2.19); O (-0.82, -0.21, 1.80); P (-0.46, -0.29, 0.21); O (2.81, -4.07, -0.43); P (0.74, -2.60, -2.08); O (2.34, -2.78, -2.56); P (3.45, -3.47, -1.60)

Heated to 2200 K, 1.5 ps at each temperature: P6O7 and P6O6

Cube of single atoms of C, C19

Start (Å):
C (0.04, 0.01, 0.11); C (1.61, -0.02, -0.02); C (3.21, 0.06, 0.09); C (3.48, 1.36, 0.11); C (3.43, 3.00, 0.03); C (2.15, 3.40, 0.07); C (0.61, 3.36, 0.05); C (-0.05, 2.34, -0.07); C (0.12, 0.05, 2.50); C (2.26, 0.10, 3.41); C (3.38, 0.69, 3.40); C (3.34, 2.24, 3.46); C (3.11, 3.49, 3.45); C (1.35, 3.46, 3.42); C (-0.12, 3.18, 3.46); C (-0.09, 1.63, 3.44); C (3.24, -0.01, 1.71); C (3.35, 3.44, 1.76); C (0.02, 3.41, 1.58)

Relaxed: C19
Energy released: 761 kcal/mol, ±2%

Relaxed positions (Å):
C 0.44 1.23 -0.20
C 1.49 0.59 -0.03
C 2.79 0.36 0.45
C 3.65 1.47 0.17
C 3.82 2.68 0.32
C 1.92 4.25 0.33
C 0.73 3.64 0.79
C 0.10 2.41 0.47
C 0.68 -0.09 3.57
C 1.97 -0.14 2.98
C 3.05 0.72 3.04
C 3.00 2.14 3.37
C 2.76 3.14 2.40
C 1.73 2.76 3.26
C 0.36 2.43 3.07
C 0.23 1.06 3.33
C 2.78 0.06 1.83
C 2.93 3.55 1.06
C 0.02 2.91 1.75

Ladder of single atoms of C and H, C9H8

Start (Å):
C 0.09 0.06 -0.04
C -0.09 0.91 -0.04
C 0.02 1.92 0.01
C -0.06 2.91 -0.05
C 0.00 3.96 0.01
C -0.01 4.87 0.09
C 0.02 5.89 0.03
H 2.06 0.04 0.01
H 2.07 0.94 0.02
H 2.03 1.88 -0.02
H 1.97 2.97 0.01
H 2.03 3.87 0.06
H 1.93 4.79 -0.09
H 2.00 5.88 0.05
C 1.00 1.11 -0.04
H 1.10 3.12 0.05
C 1.04 4.94 -0.03

Relaxed: C9H4 and 2 H2
Energy released: 8073 kJ/mol, ±2%

Snake of single atoms of Al and O, Al6O6

Start (Å):
O (0.01, -0.01, -0.07); Al (1.01, 1.65, 0.02); O (2.60, 2.52, 0.18); Al (4.10, 1.39, -0.06); O (5.15, -0.36, 0.09); Al (6.14, -1.92, 0.01); O (7.85, -2.58, 0.02); Al (9.21, -1.15, 0.05); O (10.17, 0.53, -0.00); Al (11.28, 2.08, 0.02); O (12.97, 2.30, -0.01); Al (14.09, 0.85, -0.03)

Relaxed: Al6O6
Energy released: 6.4 eV, ±2%

Relaxed positions (Å):
O -1.01 0.68 0.04
Al 0.57 0.95 0.03
O 2.20 1.23 0.01
Al 3.87 1.49 -0.04
O 4.96 0.21 -0.01
Al 6.10 -1.02 0.05
O 7.76 -0.78 0.06
Al 9.42 -1.04 0.11
O 10.57 0.19 0.05
Al 11.71 1.42 -0.00
O 13.38 1.13 -0.03
Al 15.04 0.84 -0.05

Spiral of single atoms of N, N28

Start (Å):
N -1.37 -0.00 -0.06
N -1.21 -1.41 -0.01
N 0.11 -2.09 0.00
N 1.54 -1.84 0.01
N 2.40 -0.78 -0.09
N 2.69 0.49 -0.02
N 2.34 1.91 -0.01
N 1.36 2.80 0.01
N 0.13 3.40 -0.04
N -1.34 3.29 0.03
N -2.59 2.61 0.02
N -3.47 1.54 0.01
N -4.05 0.24 -0.00
N -4.01 -1.05 -0.02
N -3.53 -2.49 0.11
N -2.74 -3.56 -0.09
N -1.51 -4.34 -0.07
N -0.11 -4.72 -0.12
N 1.13 -4.68 -0.04
N 2.62 -4.35 0.07
N 3.68 -3.48 -0.07
N 4.57 -2.37 -0.05
N 5.28 -1.23 0.01
N 5.42 0.20 0.00
N 5.37 1.63 0.06
N 4.93 2.95 -0.04
N 4.02 4.08 -0.03
N 3.10 5.15 -0.04

Relaxed: 3 N3, 9 N2 (nitrogen) and N
Energy released: 58.9 eV, ±2%

Relaxed positions (Å):
N (-0.28, 0.71, 1.19); N (-1.09, 0.04, 1.50); N (1.64, -3.38, 2.48); N (1.15, -2.40, 2.44); N (2.91, -0.69, -0.09); N (4.00, -0.64, -0.08); N (2.58, 2.58, 0.46); N (1.61, 3.18, 0.19); N (0.63, 3.78, -0.07); N (-3.72, 3.41, 0.27); N (-2.70, 3.00, 0.33); N (-7.22, 4.15, 0.39); N (-6.94, 3.01, 0.38); N (-6.65, 1.87, 0.39); N (-5.39, -2.31, 1.37); N (-6.18, -2.60, 0.67); N (-3.47, -5.95, 0.33); N (0.06, -5.73, 0.55); N (0.44, -6.42, -0.21); N (4.13, -5.13, 0.23); N (3.48, -4.32, -0.12); N (6.56, -2.91, -1.23); N (7.54, -2.43, -1.38); N (7.50, 1.32, -1.23); N (7.76, 2.37, -1.70); N (8.01, 3.43, -2.14); N (3.73, 1.70, -2.80); N (4.66, 2.24, -2.59)

Spring of single atoms of C and O, C12O13

Start (Å):
O (1.86, 0.07, 0.02); C (1.42, 1.19, 0.26); O (0.44, 1.85, 0.44); C (-0.71, 1.90, 0.73); O (-1.63, 0.94, 1.04); C (-1.94, -0.23, 1.28); O (-1.50, -1.30, 1.64); C (-0.39, -1.95, 1.77); O (0.79, -1.73, 2.07); C (1.72, -0.83, 2.32); O (1.90, 0.39, 2.58); C (1.37, 1.40, 2.99); O (0.21, 1.96, 3.07); C (-0.87, 1.66, 3.37); O (-1.72, 0.75, 3.58); C (-1.85, -0.49, 3.76); O (-1.33, -1.47, 4.23); C (-0.03, -1.92, 4.32); O (1.06, -1.47, 4.72); C (1.66, -0.50, 5.07); O (1.80, 0.65, 5.15); C (1.13, 1.51, 5.36); O (-0.02, 1.96, 5.74); C (-1.33, 1.46, 5.89); O (-1.91, 0.35, 6.16)

Relaxed: CO2 (carbon dioxide) and 11 CO (carbon monoxide)
Energy released: 5453 kJ/mol, ±2%

Relaxed positions (Å):
O (0.62, 0.49, -1.16); C (0.97, 0.88, -0.16); O (-1.14, 3.38, -1.15); C (-2.14, 3.86, -0.93); O (-2.88, 0.49, -0.44); C (-2.68, -0.62, -0.55); O (0.28, -2.10, 1.10); C (-0.44, -2.92, 1.39); O (3.55, -1.08, 2.18); C (2.92, -1.19, 3.11); O (0.69, 1.33, 3.48); C (1.14, 2.30, 3.12); O (-2.21, 2.49, 2.13); C (-2.73, 2.23, 3.10); O (-3.02, -1.10, 2.75); C (-3.33, -1.66, 3.68); O (-0.17, -1.71, 4.43); C (0.47, -1.18, 5.24); O (1.11, -0.66, 6.05); C (4.06, -1.81, 6.71); O (4.35, -0.82, 7.16); C (2.86, 2.07, 6.25); O (2.67, 2.22, 7.36); C (-2.88, 0.81, 6.60); O (-1.93, 0.42, 6.13)